## Tautomeric equilibria, computed (isolated molecules, 298.15 K, machine-learned potential, ±0.02 eV)

| tautomer A | tautomer B | ΔH (A to B) (eV) | ΔG (A to B) (eV) |
| --- | --- | --- | --- |
| COC(O)=CCCSC | COC(=O)CCCSC | -1.139 | -1.090 |
| COC(O)=CCC[N+](=O)[O-] | COC(=O)CCC[N+](=O)[O-] | -1.076 | -1.067 |
| COC(O)=CCC=[N+]([O-])O | COC(=O)CCC[N+](=O)[O-] | -1.500 | -1.510 |
| COC(=O)CCC=[N+]([O-])O | COC(=O)CCC[N+](=O)[O-] | -0.494 | -0.483 |
| COCCCC=CO | COCCCCC=O | -0.407 | -0.364 |